**Computed vibrations of O=C(O)[C@@H](O)Cc1ccccc1, C9H10O3 (isolated molecules, harmonic)**

Frequencies (harmonic, cm-1): 35, 57, 76, 110, 187, 247, 308, 352, 379, 413, 428, 490, 499, 560, 613, 629, 651, 712, 746, 777, 791, 862, 895, 924, 950, 989, 1006, 1013, 1022, 1052, 1096, 1125, 1173, 1183, 1201, 1219, 1236, 1278, 1314, 1336, 1361, 1366, 1385, 1470, 1486, 1493, 1534, 1632, 1655, 1814, 3035, 3062, 3113, 3172, 3182, 3191, 3199, 3208, 3749, 3766
Zero-point energy: 111.2 kcal/mol
Entropy at 298.15 K (vibrations below 60 cm^-1 counted as 60): 430.6 J/(mol K)
Rotational constants (GHz): 1.579, 0.694, 0.609